Computed bond lengths and angles (gas phase, atoms numbered as in the SMILES, hydrogens last)

O=S(=O)(c1ccccc1)c1nncn1C(F)F

bond	length (Å)
O1=S2	1.434
S2=O3	1.422
S2-C4	1.751
C4:C5	1.391
C5:C6	1.389
C6:C7	1.391
C7:C8	1.392
C8:C9	1.388
S2-C10	1.770
C10:N11	1.303
N11:N12	1.377
N12:C13	1.305
C13:N14	1.367
N14-C15	1.438
C15-F16	1.346
C15-F17	1.342
C9:C4	1.392
N14:C10	1.373

angle	value (degrees)
O1-S2-O3	121.7
O1-S2-C4	108.9
O1-S2-C10	105.3
O3-S2-C4	109.2
O3-S2-C10	107.3
C4-S2-C10	102.6
S2-C4-C5	119.3
S2-C4-C9	118.5
C5-C4-C9	122.1
C4-C5-C6	118.6
C5-C6-C7	120.0
C6-C7-C8	120.6
C7-C8-C9	120.1
C8-C9-C4	118.6

N#Cc1ccc(N[C@@H](C(N)=O)C(=O)O)cc1

bond	length (Å)
N1#C2	1.159
C2-C3	1.432
C3:C4	1.393
C4:C5	1.388
C5:C6	1.398
C6-N7	1.393
N7-C8	1.436
C8-C9	1.527
C9-N10	1.335
C9=O11	1.227
C8-C12	1.540
C12=O13	1.201
C12-O14	1.322
C6:C15	1.401
C15:C16	1.381
C16:C3	1.399

angle	value (degrees)
N1-C2-C3	179.8
C2-C3-C4	120.3
C2-C3-C16	120.3
C4-C3-C16	119.5
C3-C4-C5	120.5
C4-C5-C6	120.2
C5-C6-N7	122.0
C5-C6-C15	119.1
N7-C6-C15	118.8
C6-N7-C8	120.2
N7-C8-C9	114.9
N7-C8-C12	108.9
C9-C8-C12	109.8
C8-C9-N10	115.9

Oc1cnco1

bond	length (Å)
O1-C2	1.337
C2:C3	1.349
C3:N4	1.397
N4:C5	1.283
C5:O6	1.369
O6:C2	1.356

angle	value (degrees)
O1-C2-C3	132.9
O1-C2-O6	117.7
C3-C2-O6	109.5
C2-C3-N4	107.8
C3-N4-C5	104.9
N4-C5-O6	114.4
C5-O6-C2	103.5

ONc1[nH]nnc1Cl

bond	length (Å)
O1-N2	1.428
N2-C3	1.394
C3:N4	1.343
N4:N5	1.351
N5:N6	1.300
N6:C7	1.354
C7-Cl8	1.702
C7:C3	1.372

angle	value (degrees)
O1-N2-C3	108.8
N2-C3-N4	124.4
N2-C3-C7	131.7
N4-C3-C7	103.6
C3-N4-N5	111.3
N4-N5-N6	107.1
N5-N6-C7	108.7
N6-C7-Cl8	123.8
N6-C7-C3	109.2
Cl8-C7-C3	127.0

O/N=C\[C@@H](Oc1ccc(O)cc1)c1cnc2ncccc2n1

bond	length (Å)
O1-N2	1.399
N2=C3	1.274
C3-C4	1.503
C4-O5	1.418
O5-C6	1.376
C6:C7	1.391
C7:C8	1.386
C8:C9	1.392
C9-O10	1.367
C9:C11	1.386
C11:C12	1.393
C4-C13	1.515
C13:C14	1.425
C14:N15	1.307
N15:C16	1.362
C16:N17	1.355
N17:C18	1.314
C18:C19	1.415
C19:C20	1.368
C20:C21	1.411
C21:N22	1.363
C12:C6	1.391
N22:C13	1.307
C21:C16	1.413

angle	value (degrees)
O1-N2-C3	110.8
N2-C3-C4	125.9
C3-C4-O5	104.4
C3-C4-C13	111.5
O5-C4-C13	111.1
C4-O5-C6	117.7
O5-C6-C7	115.2
O5-C6-C12	124.8
C7-C6-C12	120.0
C6-C7-C8	120.2
C7-C8-C9	120.0
C8-C9-O10	122.6
C8-C9-C11	119.7
O10-C9-C11	117.7

CN(C)c1cncc(CCO)c1

bond	length (Å)
C1-N2	1.449
N2-C3	1.449
N2-C4	1.386
C4:C5	1.407
C5:N6	1.331
N6:C7	1.332
C7:C8	1.393
C8-C9	1.502
C9-C10	1.527
C10-O11	1.416
C8:C12	1.390
C12:C4	1.402

angle	value (degrees)
C1-N2-C3	115.7
C1-N2-C4	117.2
C3-N2-C4	117.5
N2-C4-C5	121.7
N2-C4-C12	121.9
C5-C4-C12	116.4
C4-C5-N6	123.9
C5-N6-C7	118.3
N6-C7-C8	123.2
C7-C8-C9	120.9
C7-C8-C12	118.0
C9-C8-C12	121.0
C8-C9-C10	111.4
C9-C10-O11	112.4